## Computed bonds broken and formed (gas phase, 298.15 K, bond dissociation enthalpies in kJ/mol, machine-learned potential, ±2 kJ/mol)

c1csc(C2COO2)c1 + O -> OC1COO1 + c1ccsc1: ΔH 25 kJ/mol
  broken: C-C in c1csc(C2COO2)c1 445, O-H in O 496
  formed: C-O in OC1COO1 423, C-H in c1ccsc1 493

c1cnnc(C2CC2)c1 + Cl -> Clc1ccc(C2CC2)nn1 + [H][H]: ΔH 63 kJ/mol
  broken: C-H in c1cnnc(C2CC2)c1 457, Cl-H in Cl 431
  formed: C-Cl in Clc1ccc(C2CC2)nn1 390, H-H in [H][H] 435

OCC=CC[SiH3] + C -> CC=CCO + C[SiH3]: ΔH 3 kJ/mol
  broken: C-C in OCC=CC[SiH3] 416, C-H in C 438
  formed: C-C in CC=CCO 426, C-H in C[SiH3] 425

C#Cc1ccc(F)nn1 + S -> C#Cc1ccc(S)nn1 + F: ΔH -28 kJ/mol
  broken: C-F in C#Cc1ccc(F)nn1 525, S-H in S 380
  formed: C-S in C#Cc1ccc(S)nn1 363, F-H in F 570